Calculated geometry of CN[C@]12CCC[C@@H]1CC2, C8H15N (gas phase, Å, at the energy minimum):

Rotational constants (GHz): 2.103, 1.768, 1.272

24
C8H15N
H 0.13 1.39 -3.05
C 1.51 0.00 1.32
H -1.11 1.95 0.35
H -1.21 0.32 -2.66
C 0.24 -2.15 -0.15
H -1.55 0.74 1.56
C 0.46 -0.96 0.81
H -0.17 -1.19 1.68
C -0.50 1.03 -2.24
C 0.60 1.26 1.59
H 0.19 -3.14 0.30
H 0.43 1.37 2.65
H 1.07 0.99 -0.96
H 0.92 -2.15 -1.00
N 0.34 0.35 -1.26
H -1.07 1.88 -1.84
H 2.27 0.22 0.56
C -0.42 -0.11 -0.09
H -1.90 -1.73 0.18
C -1.10 -1.44 -0.51
C -0.78 1.04 0.85
H 1.08 2.17 1.24
H 2.03 -0.32 2.22
H -1.46 -1.52 -1.53